Conformers (calculated, gas phase, atoms numbered as in the SMILES, hydrogens last, ±0.4 kJ/mol):

C[C@@H]1CCC[C@H](NC(=O)c2cnccn2)[C@H](C(F)(F)F)NC1

conformer: shape | ΔE (kJ/mol)
1: C5-C6-N7-C8 86°; C6-N7-C8-O9 2°; N7-C8-C10-C11 -178°; C6-C16-C17-F18 -74° | 0.00
2: C5-C6-N7-C8 126°; C6-N7-C8-O9 -1°; N7-C8-C10-C11 -178°; C6-C16-C17-F18 -73° | 5.39
3: C5-C6-N7-C8 76°; C6-N7-C8-O9 -2°; N7-C8-C10-C11 179°; C6-C16-C17-F18 51° | 9.11
4: C5-C6-N7-C8 154°; C6-N7-C8-O9 -2°; N7-C8-C10-C11 180°; C6-C16-C17-F18 79° | 9.25

C#CCOC(=O)Cc1ccc(OC)cc1

1: C2-C3-O4-C5 -180°; C3-O4-C5-O6 2°; O4-C5-C7-C8 85°; C5-C7-C8-C9 81°; C10-C11-O12-C13 0° | 0.00
2: C2-C3-O4-C5 -178°; C3-O4-C5-O6 2°; O4-C5-C7-C8 88°; C5-C7-C8-C9 -101°; C10-C11-O12-C13 -1° | 0.03
3: C2-C3-O4-C5 176°; C3-O4-C5-O6 3°; O4-C5-C7-C8 78°; C5-C7-C8-C9 91°; C10-C11-O12-C13 -180° | 0.15
4: C2-C3-O4-C5 79°; C3-O4-C5-O6 6°; O4-C5-C7-C8 83°; C5-C7-C8-C9 -103°; C10-C11-O12-C13 1° | 0.59
5: C2-C3-O4-C5 82°; C3-O4-C5-O6 6°; O4-C5-C7-C8 85°; C5-C7-C8-C9 -93°; C10-C11-O12-C13 178° | 0.60

C=CO[C@@H](/C=C/c1ccc(Cl)cc1)C(=C)C

1: C1-C2-O3-C4 1°; C2-O3-C4-C5 167°; O3-C4-C5-C6 5°; C5-C6-C7-C8 167°; O3-C4-C14-C15 143° | 0.00
2: C1-C2-O3-C4 2°; C2-O3-C4-C5 163°; O3-C4-C5-C6 142°; C5-C6-C7-C8 5°; O3-C4-C14-C15 143° | 2.04
3: C1-C2-O3-C4 -7°; C2-O3-C4-C5 81°; O3-C4-C5-C6 8°; C5-C6-C7-C8 -15°; O3-C4-C14-C15 130° | 2.05
4: C1-C2-O3-C4 166°; C2-O3-C4-C5 172°; O3-C4-C5-C6 3°; C5-C6-C7-C8 -15°; O3-C4-C14-C15 130° | 3.53
5: C1-C2-O3-C4 -1°; C2-O3-C4-C5 77°; O3-C4-C5-C6 -134°; C5-C6-C7-C8 8°; O3-C4-C14-C15 -133° | 4.80

CC(=O)[C@@H](O)[C@@]1(P(C)C)CCCCS1

1: C1-C2-C4-O5 -14°; C2-C4-O5-H19 170°; C2-C4-C6-P7 -55°; C4-C6-P7-C8 179°; C4 on C6 axial; P7 on C6 equatorial | 0.00
2: C1-C2-C4-O5 171°; C2-C4-O5-H19 1°; C2-C4-C6-P7 -42°; C4-C6-P7-C8 -68°; C4 on C6 axial; P7 on C6 equatorial; hydrogen bond O5-H···O3 1.91 Å | 15.76
3: C1-C2-C4-O5 -15°; C2-C4-O5-H19 174°; C2-C4-C6-P7 -55°; C4-C6-P7-C8 179° | 17.22
4: C1-C2-C4-O5 155°; C2-C4-O5-H19 15°; C2-C4-C6-P7 -172°; C4-C6-P7-C8 -35°; hydrogen bond O5-H···O3 1.93 Å | 17.87
5: C1-C2-C4-O5 147°; C2-C4-O5-H19 23°; C2-C4-C6-P7 163°; C4-C6-P7-C8 -79°; C4 on C6 axial; P7 on C6 equatorial; hydrogen bond O5-H···O3 2.02 Å | 18.02

CC(=O)[C@@H](O)[C@]1(P(C)C)CCCCS1

1: C1-C2-C4-O5 172°; C2-C4-O5-H19 2°; C2-C4-C6-P7 -38°; C4-C6-P7-C8 -63°; hydrogen bond O5-H···O3 1.90 Å | 0.00
2: C1-C2-C4-O5 133°; C2-C4-O5-H19 63°; C2-C4-C6-P7 165°; C4-C6-P7-C8 180°; C4 on C6 axial; P7 on C6 equatorial | 2.43
3: C1-C2-C4-O5 161°; C2-C4-O5-H19 21°; C2-C4-C6-P7 -55°; C4-C6-P7-C8 85°; hydrogen bond O5-H···O3 1.98 Å | 5.06
4: C1-C2-C4-O5 -34°; C2-C4-O5-H19 109°; C2-C4-C6-P7 158°; C4-C6-P7-C8 34°; C4 on C6 equatorial; P7 on C6 axial | 7.64

O=C(n1ncnn1)[N+](=O)[O-]

1: O1-C2-N3-N4 -1°; O1-C2-N8-O9 90° | 0.00
2: O1-C2-N3-N4 180°; O1-C2-N8-O9 -89° | 0.08